# Electron affinities of radicals, calculated (isolated molecules, 298.15 K, ±0.02 eV)

radical,anion,electron affinity (eV)
O=C[CH]NCS,O=C[CH-]NCS,1.417
CC(=O)NCC([NH])CN,CC(=O)NCC([NH-])CN,1.693
[CH2]C(=O)NCC(N)CN,[CH2-]C(=O)NCC(N)CN,1.760
CN(C)C(C)(C)C[S],CN(C)C(C)(C)C[S-],2.084
NC([CH]C(=O)O)CS,NC([CH-]C(=O)O)CS,2.258
O=CCNC[S],O=CCNC[S-],2.398
NC(C[S])CC(=O)O,NC(C[S-])CC(=O)O,2.873
[NH]C(=O)c1nocc1F,[NH-]C(=O)c1nocc1F,3.398
NC(CS)CC([O])=O,NC(CS)CC(=O)[O-],3.800